Conformers, calculated (isolated molecules, atoms numbered as in the SMILES, hydrogens last, from a machine-learned potential, ±0.004 eV)

**O=C(O)[C@H](F)Cc1ccc([N+](=O)[O-])cc1**

conformer,shape,ΔE (eV)
1,O1-C2-O3-H16 -179°; O1-C2-C4-F5 -179°; C2-C4-C6-C7 58°; C4-C6-C7-C8 -93°; C9-C10-N11-O12 178°,0.000
2,O1-C2-O3-H16 0°; O1-C2-C4-F5 4°; C2-C4-C6-C7 52°; C4-C6-C7-C8 -106°; C9-C10-N11-O12 0°,0.026
3,O1-C2-O3-H16 1°; O1-C2-C4-F5 -171°; C2-C4-C6-C7 -173°; C4-C6-C7-C8 -85°; C9-C10-N11-O12 -178°,0.034
4,O1-C2-O3-H16 1°; O1-C2-C4-F5 16°; C2-C4-C6-C7 -177°; C4-C6-C7-C8 -81°; C9-C10-N11-O12 -179°,0.038
5,O1-C2-O3-H16 179°; O1-C2-C4-F5 -178°; C2-C4-C6-C7 -173°; C4-C6-C7-C8 -83°; C9-C10-N11-O12 -179°,0.044

**O=C(O)[C@H](O)CC(F)(F)F**

conformer,shape,ΔE (eV)
1,O1-C2-O3-H11 0°; O1-C2-C4-O5 2°; C2-C4-O5-H13 0°; C2-C4-C6-C7 -168°; C4-C6-C7-F8 177°; hydrogen bond O5-H···O1 2.05 Å,0.000
2,O1-C2-O3-H11 2°; O1-C2-C4-O5 1°; C2-C4-O5-H13 -4°; C2-C4-C6-C7 59°; C4-C6-C7-F8 -55°; hydrogen bond O5-H···O1 2.07 Å,0.003
3,O1-C2-O3-H11 -178°; O1-C2-C4-O5 173°; C2-C4-O5-H13 179°; C2-C4-C6-C7 -165°; C4-C6-C7-F8 -55°; hydrogen bond O3-H···O5 1.90 Å,0.016
4,O1-C2-O3-H11 -1°; O1-C2-C4-O5 -8°; C2-C4-O5-H13 13°; C2-C4-C6-C7 -111°; C4-C6-C7-F8 -179°; hydrogen bond O5-H···O1 2.06 Å,0.064
5,O1-C2-O3-H11 0°; O1-C2-C4-O5 149°; C2-C4-O5-H13 52°; C2-C4-C6-C7 -159°; C4-C6-C7-F8 -63°,0.077

**O=C(O)[C@H](O)CC(F)F**

conformer,shape,ΔE (eV)
1,O1-C2-O3-H10 0°; O1-C2-C4-O5 0°; C2-C4-O5-H12 3°; C2-C4-C6-C7 180°; C4-C6-C7-F8 -179°; hydrogen bond O5-H···O1 2.06 Å,0.000
2,O1-C2-O3-H10 2°; O1-C2-C4-O5 -4°; C2-C4-O5-H12 8°; C2-C4-C6-C7 66°; C4-C6-C7-F8 -63°; hydrogen bond O5-H···O1 2.06 Å,0.006
3,O1-C2-O3-H10 -179°; O1-C2-C4-O5 175°; C2-C4-O5-H12 -176°; C2-C4-C6-C7 -166°; C4-C6-C7-F8 60°; hydrogen bond O3-H···O5 1.89 Å,0.085
4,O1-C2-O3-H10 0°; O1-C2-C4-O5 150°; C2-C4-O5-H12 48°; C2-C4-C6-C7 -175°; C4-C6-C7-F8 180°,0.099
5,O1-C2-O3-H10 -1°; O1-C2-C4-O5 141°; C2-C4-O5-H12 51°; C2-C4-C6-C7 -71°; C4-C6-C7-F8 -57°,0.133

**O=C(O)[C@H](S)C[C@H]1CO1**

conformer,shape,ΔE (eV)
1,O1-C2-O3-H10 -2°; O1-C2-C4-S5 104°; C2-C4-S5-H12 63°; C2-C4-C6-C7 -67°; C4-C6-C7-C8 -138°,0.000
2,O1-C2-O3-H10 -2°; O1-C2-C4-S5 83°; C2-C4-S5-H12 -61°; C2-C4-C6-C7 -175°; C4-C6-C7-C8 92°,0.052
3,O1-C2-O3-H10 2°; O1-C2-C4-S5 -87°; C2-C4-S5-H12 60°; C2-C4-C6-C7 -64°; C4-C6-C7-C8 -141°,0.052
4,O1-C2-O3-H10 4°; O1-C2-C4-S5 20°; C2-C4-S5-H12 -27°; C2-C4-C6-C7 58°; C4-C6-C7-C8 -147°,0.057
5,O1-C2-O3-H10 -1°; O1-C2-C4-S5 103°; C2-C4-S5-H12 170°; C2-C4-C6-C7 -67°; C4-C6-C7-C8 -138°,0.079

**O=C(O)[C@H](S)C[C@@H]1CO1**

conformer,shape,ΔE (eV)
1,O1-C2-O3-H10 -2°; O1-C2-C4-S5 86°; C2-C4-S5-H12 -60°; C2-C4-C6-C7 -174°; C4-C6-C7-C8 138°,0.000
2,O1-C2-O3-H10 -2°; O1-C2-C4-S5 107°; C2-C4-S5-H12 69°; C2-C4-C6-C7 -170°; C4-C6-C7-C8 141°,0.027
3,O1-C2-O3-H10 2°; O1-C2-C4-S5 66°; C2-C4-S5-H12 -55°; C2-C4-C6-C7 -70°; C4-C6-C7-C8 136°,0.030
4,O1-C2-O3-H10 -176°; O1-C2-C4-S5 167°; C2-C4-S5-H12 -83°; C2-C4-C6-C7 57°; C4-C6-C7-C8 144°,0.060
5,O1-C2-O3-H10 -3°; O1-C2-C4-S5 110°; C2-C4-S5-H12 -90°; C2-C4-C6-C7 66°; C4-C6-C7-C8 153°,0.062